Reaction enthalpies from bond strengths, calculated (gas phase, 298.15 K, bond dissociation enthalpies in kcal/mol, machine-learned potential, ±0.5 kcal/mol)

C=CNC(C=C)SC + ClCl (chlorine) → C=CNC(Cl)(C=C)SC + Cl (hydrogen chloride); broken C-H in C=CNC(C=C)SC 79.3, Cl-Cl in ClCl (chlorine) 57.8; formed C-Cl in C=CNC(Cl)(C=C)SC 64.9, H-Cl in Cl (hydrogen chloride) 103.0; ΔH 137.1 - 167.9 = -30.8 kcal/mol

ON=Cc1cncnn1 + CCl (chloromethane) → CC=NO + Clc1cncnn1; broken C-C in ON=Cc1cncnn1 109.0, C-Cl in CCl (chloromethane) 83.6; formed C-C in CC=NO 98.0, C-Cl in Clc1cncnn1 92.2; ΔH 192.6 - 190.2 = 2.4 kcal/mol